# Computed geometry and vibrations (gas phase, Å, at the energy minimum)

## C=C[C@@H](Cl)CCCl, C5H8Cl2

Frequencies (harmonic, cm-1): 50, 84, 110, 213, 264, 302, 333, 448, 483, 637, 693, 718, 848, 944, 951, 986, 1013, 1035, 1116, 1158, 1179, 1236, 1277, 1313, 1320, 1347, 1399, 1464, 1469, 1491, 1692, 3039, 3088, 3103, 3115, 3150, 3165, 3165, 3245
Zero-point energy: 75.3 kcal/mol
Entropy at 298.15 K (vibrations below 60 cm^-1 counted as 60): 382.9 J/(mol K)
Rotational constants (GHz): 2.340, 1.024, 0.839

15
C=C[C@@H](Cl)CCCl C5H8Cl2
H -0.057 -0.885 -2.527
H 0.527 1.730 3.106
H -0.530 -2.440 -1.816
H -0.928 1.873 1.976
C 0.081 1.523 2.145
Cl -2.265 -0.871 -1.738
H 1.112 -1.371 -0.351
C 0.096 -0.969 -0.372
C 0.746 0.863 1.200
C 0.152 0.530 -0.126
H -0.839 0.967 -0.221
H 1.761 0.521 1.370
Cl 1.147 1.310 -1.417
H -0.458 -1.418 0.454
C -0.545 -1.363 -1.684

## C=C[C@@H](Cl)CN, C4H8ClN

Frequencies (harmonic, cm-1): 89, 126, 211, 265, 276, 336, 432, 479, 639, 708, 868, 909, 948, 965, 1015, 1050, 1114, 1168, 1180, 1267, 1305, 1320, 1389, 1402, 1464, 1486, 1670, 1691, 3045, 3083, 3101, 3148, 3166, 3243, 3503, 3588
Zero-point energy: 73.8 kcal/mol
Entropy at 298.15 K (vibrations below 60 cm^-1 counted as 60): 351.7 J/(mol K)
Rotational constants (GHz): 3.551, 2.099, 1.430

14
C=C[C@@H](Cl)CN C4H8ClN
H -0.216 0.793 -1.022
C 0.190 -0.028 -0.432
Cl 0.925 -1.160 -1.631
H 2.324 2.068 1.326
C 1.254 0.461 0.487
H 1.757 -0.296 1.079
H -1.340 -0.045 1.034
C -0.929 -0.753 0.313
H -1.647 -1.919 -1.186
H 1.084 2.510 0.029
H -0.490 -1.574 0.881
H -2.469 -0.529 -1.004
N -2.012 -1.275 -0.496
C 1.570 1.747 0.622

## C=C[C@@H](Cl)Cc1ccc(C#N)cc1, C11H10ClN

Frequencies (harmonic, cm-1): 29, 45, 55, 80, 140, 152, 217, 255, 296, 305, 357, 408, 420, 463, 498, 548, 565, 650, 656, 712, 735, 804, 833, 854, 867, 878, 950, 972, 977, 990, 1013, 1041, 1068, 1120, 1140, 1199, 1212, 1219, 1237, 1253, 1312, 1319, 1331, 1343, 1361, 1444, 1464, 1494, 1548, 1613, 1661, 1693, 2282, 3057, 3094, 3114, 3148, 3162, 3178, 3187, 3209, 3210, 3244
Zero-point energy: 112.5 kcal/mol
Entropy at 298.15 K (vibrations below 60 cm^-1 counted as 60): 466.9 J/(mol K)
Rotational constants (GHz): 1.870, 0.306, 0.289

23
C=C[C@@H](Cl)Cc1ccc(C#N)cc1 C11H10ClN
H 1.810 1.068 1.260
H 0.840 1.972 -1.213
H 1.507 -1.879 2.084
C 0.082 1.200 -1.181
C -1.220 1.507 -1.549
H -0.229 -0.967 3.550
C 0.330 -0.329 2.882
C 2.048 0.015 1.122
H 2.058 -1.449 -0.446
C -1.863 -0.785 -1.120
C -2.197 0.511 -1.517
C 1.271 -0.821 2.081
N -4.633 1.066 -2.207
C 0.429 -0.090 -0.780
H 2.547 0.163 -0.954
H -1.484 2.506 -1.863
H -2.625 -1.551 -1.101
C -0.557 -1.075 -0.754
H -0.301 -2.078 -0.443
C 1.836 -0.387 -0.339
C -3.545 0.818 -1.899
H 0.094 0.727 2.886
Cl 3.802 -0.144 1.502